# Bond dissociation enthalpies (computed, gas phase, 298.15 K, machine-learned potential, ±0.5 kcal/mol)

## COC1COC(N)C1

{"bond": "C-O", "radicals_formed": "methyl radical, [CH3] + NC1CC([O])CO1", "bond_dissociation_enthalpy_kcal_per_mol": 83.4}
{"bond": "C-O", "radicals_formed": "methoxy radical, C[O] + NC1C[CH]CO1", "bond_dissociation_enthalpy_kcal_per_mol": 85.6}
{"bond": "C-N", "radicals_formed": "COC1C[CH]OC1 + amino radical, [NH2]", "bond_dissociation_enthalpy_kcal_per_mol": 89.3}
{"bond": "C-H", "radicals_formed": "[CH2]OC1COC(N)C1 + hydrogen atom, [H]", "bond_dissociation_enthalpy_kcal_per_mol": 96.4}
{"bond": "C-H", "radicals_formed": "CO[C]1COC(N)C1 + hydrogen atom, [H]", "bond_dissociation_enthalpy_kcal_per_mol": 96.4}
{"bond": "C-H", "radicals_formed": "COC1[CH]OC(N)C1 + hydrogen atom, [H]", "bond_dissociation_enthalpy_kcal_per_mol": 93.0}
{"bond": "C-H", "radicals_formed": "COC1CO[C](N)C1 + hydrogen atom, [H]", "bond_dissociation_enthalpy_kcal_per_mol": 95.4}
{"bond": "N-H", "radicals_formed": "COC1COC([NH])C1 + hydrogen atom, [H]", "bond_dissociation_enthalpy_kcal_per_mol": 103.3}
{"bond": "C-H", "radicals_formed": "COC1[CH]C(N)OC1 + hydrogen atom, [H]", "bond_dissociation_enthalpy_kcal_per_mol": 101.7}

## NCc1ccc(C=O)s1

{"bond": "C-N", "radicals_formed": "amino radical, [NH2] + [CH2]c1ccc(C=O)s1", "bond_dissociation_enthalpy_kcal_per_mol": 69.6}
{"bond": "C-C", "radicals_formed": "[CH2]N + O=Cc1cc[c]s1", "bond_dissociation_enthalpy_kcal_per_mol": 100.5}
{"bond": "C-C", "radicals_formed": "NCc1cc[c]s1 + formyl radical, [CH]=O", "bond_dissociation_enthalpy_kcal_per_mol": 104.6}
{"bond": "N-H", "radicals_formed": "[NH]Cc1ccc(C=O)s1 + hydrogen atom, [H]", "bond_dissociation_enthalpy_kcal_per_mol": 101.0}
{"bond": "C-H", "radicals_formed": "N[CH]c1ccc(C=O)s1 + hydrogen atom, [H]", "bond_dissociation_enthalpy_kcal_per_mol": 75.1}
{"bond": "C-H", "radicals_formed": "NCc1[c]cc(C=O)s1 + hydrogen atom, [H]", "bond_dissociation_enthalpy_kcal_per_mol": 115.6}
{"bond": "C-H", "radicals_formed": "NCc1c[c]c(C=O)s1 + hydrogen atom, [H]", "bond_dissociation_enthalpy_kcal_per_mol": 115.6}
{"bond": "C-H", "radicals_formed": "NCc1ccc([C]=O)s1 + hydrogen atom, [H]", "bond_dissociation_enthalpy_kcal_per_mol": 90.1}

## COC(=O)C=CC(N)=O

{"bond": "C-O", "radicals_formed": "methyl radical, [CH3] + NC(=O)C=CC([O])=O", "bond_dissociation_enthalpy_kcal_per_mol": 88.8}
{"bond": "C-O", "radicals_formed": "methoxy radical, C[O] + NC(=O)C=C[C]=O", "bond_dissociation_enthalpy_kcal_per_mol": 100.9}
{"bond": "C-C", "radicals_formed": "CO[C]=O + [CH]=CC(N)=O", "bond_dissociation_enthalpy_kcal_per_mol": 104.8}
{"bond": "C-C", "radicals_formed": "[CH]=CC(=O)OC + N[C]=O", "bond_dissociation_enthalpy_kcal_per_mol": 99.8}
{"bond": "C-N", "radicals_formed": "COC(=O)C=C[C]=O + amino radical, [NH2]", "bond_dissociation_enthalpy_kcal_per_mol": 89.3}
{"bond": "C-H", "radicals_formed": "[CH2]OC(=O)C=CC(N)=O + hydrogen atom, [H]", "bond_dissociation_enthalpy_kcal_per_mol": 99.2}
{"bond": "C-H", "radicals_formed": "COC(=O)[C]=CC(N)=O + hydrogen atom, [H]", "bond_dissociation_enthalpy_kcal_per_mol": 110.3}
{"bond": "C-H", "radicals_formed": "COC(=O)C=[C]C(N)=O + hydrogen atom, [H]", "bond_dissociation_enthalpy_kcal_per_mol": 111.7}
{"bond": "N-H", "radicals_formed": "COC(=O)C=CC([NH])=O + hydrogen atom, [H]", "bond_dissociation_enthalpy_kcal_per_mol": 112.5}